Distorted molecules: calculated positions (pm) and forces (nN, ±0.014); atoms in the order of the SMILES, hydrogens last

# C=C/C=C/C(=O)C(F)(F)F

Energy above the relaxed shape: 279 zJ

atom	x (pm)	y (pm)	z (pm)	Fx (nN)	Fy (nN)	Fz (nN)
C1	5.4	-55.8	-329.5	-5.082	-1.981	9.486
C2	41.0	0.1	-209.2	-2.959	-4.294	-4.236
C3	-25.3	-41.0	-89.3	7.523	8.421	4.925
C4	15.8	22.5	30.4	-2.724	-1.980	0.558
C5	-59.2	-8.7	162.2	-3.578	-7.736	-7.007
O6	-152.9	-97.5	161.6	5.333	5.975	1.308
C7	0.2	55.5	280.2	0.713	-7.804	5.973
F8	-66.5	15.4	395.6	1.477	1.144	-2.322
F9	-2.0	177.6	268.7	-0.705	8.739	-0.283
F10	132.3	21.1	298.9	-1.792	-0.455	-0.609
H11	-82.8	-121.7	-333.4	1.068	0.210	0.118
H12	43.3	-30.3	-414.5	3.981	2.517	-7.830
H13	116.9	69.9	-216.8	2.321	2.070	1.186
H14	-107.6	-96.1	-84.0	-5.036	-4.139	-0.256
H15	99.1	93.0	43.1	-0.542	-0.689	-1.010

Bond to hydrogen, length, relaxed length, force on H away from its neighbour:
C1–H11 110.2 108.1 -0.985
C1–H12 96.5 107.9 9.126
C2–H13 103.4 108.4 3.014
C3–H14 99.2 108.5 6.464
C4–H15 109.9 108.2 -0.970

# C[C@H]1N[C@@H]1c1ccc(C(F)(F)F)cc1

Energy above the relaxed shape: 48 zJ

atom	x (pm)	y (pm)	z (pm)	Fx (nN)	Fy (nN)	Fz (nN)
C1	108.5	-308.4	219.8	-0.905	0.516	2.640
C2	56.0	-232.0	104.5	-2.622	-0.084	-0.377
N3	-91.4	-244.0	70.5	2.917	2.062	-1.059
C4	-34.0	-115.0	123.2	-0.511	-1.176	-1.569
C5	-33.2	-2.7	25.2	0.939	1.432	2.345
C6	-3.1	127.8	73.5	-0.467	-0.152	-2.493
C7	6.4	236.1	-15.2	-1.508	-2.664	-0.473
C8	-20.7	210.7	-152.2	1.333	2.319	1.638
C9	-11.6	332.0	-243.8	-0.567	-2.662	1.069
F10	-107.0	422.8	-213.9	1.275	-0.112	-0.453
F11	-28.7	293.0	-369.8	-0.044	0.865	-0.679
F12	109.9	387.2	-232.8	-0.727	0.840	-0.272
C13	-43.7	83.3	-198.3	-0.687	0.414	0.231
C14	-52.6	-22.7	-108.8	0.021	-0.485	-1.268
H15	116.0	-414.1	196.5	0.307	-0.177	0.024
H16	40.8	-297.8	310.5	1.055	-0.227	-1.742
H17	205.1	-267.6	250.5	0.065	-0.449	-0.122
H18	116.5	-234.9	15.7	0.214	0.299	-0.399
H19	-137.7	-289.2	144.9	-0.871	-1.095	1.746
H20	-60.6	-90.6	224.6	0.101	0.249	0.352
H21	7.0	143.8	177.8	0.339	0.128	1.235
H22	21.0	335.7	21.2	0.321	0.507	0.077
H23	-64.2	68.9	-302.1	0.043	-0.269	-0.680
H24	-75.3	-121.4	-146.7	-0.022	-0.079	0.231

Bond to hydrogen, length, relaxed length, force on H away from its neighbour:
C1–H15 108.5 109.0 0.189
C1–H16 113.7 109.2 -2.039
C1–H17 109.3 108.8 -0.144
C2–H18 107.5 108.3 0.442
N3–H19 98.6 101.3 2.228
C4–H20 107.6 108.5 0.363
C6–H21 106.0 108.2 1.267
C7–H22 107.0 108.1 0.542
C13–H23 106.8 108.0 0.689
C14–H24 108.1 108.2 -0.004

# N[C@H]1NC(=O)[C@@H]1c1ccc([N+](=O)[O-])cc1

Energy above the relaxed shape: 48 zJ

atom	x (pm)	y (pm)	z (pm)	Fx (nN)	Fy (nN)	Fz (nN)
N1	-37.1	-343.5	-10.8	-0.018	0.048	-0.008
C2	-18.1	-225.0	-88.2	-0.011	-0.021	0.024
N3	-81.2	-215.0	-221.7	-0.005	0.004	0.023
C4	-145.9	-97.2	-195.5	0.014	0.030	-0.032
O5	-207.5	-20.5	-264.7	0.000	-0.010	0.018
C6	-104.2	-102.5	-47.4	0.073	-0.062	0.015
C7	-34.4	16.3	11.2	0.277	0.384	0.233
C8	54.2	-2.1	117.7	1.822	1.130	1.911
C9	125.7	104.9	180.8	-7.361	1.216	-8.762
C10	95.7	232.3	122.8	1.371	-1.742	1.904
N11	165.1	347.4	182.2	-0.150	0.276	-0.200
O12	140.2	458.1	136.8	0.062	0.071	0.043
O13	243.3	325.4	273.5	0.010	0.027	0.004
C14	8.3	254.0	17.7	0.093	-0.456	0.201
C15	-57.0	144.7	-38.2	-0.016	-0.019	-0.029
H16	19.9	-419.9	-44.1	0.017	-0.025	-0.005
H17	-133.8	-372.9	-11.9	0.002	-0.002	-0.007
H18	88.3	-201.8	-91.5	-0.007	0.004	0.003
H19	-55.3	-254.6	-310.7	-0.008	0.001	-0.004
H20	-187.6	-133.8	15.7	-0.024	-0.014	0.020
H21	71.2	-101.8	156.4	-0.134	-0.162	-0.128
H22	189.0	93.8	256.4	3.944	-0.725	4.714
H23	-7.5	354.0	-19.0	0.048	0.046	0.050
H24	-125.4	158.7	-120.8	0.001	0.000	0.007

Bond to hydrogen, length, relaxed length, force on H away from its neighbour:
N1–H16 101.0 101.0 0.030
N1–H17 101.1 101.1 -0.001
C2–H18 108.9 108.9 -0.006
N3–H19 100.8 100.8 0.001
C6–H20 109.2 109.2 0.034
C8–H21 108.3 108.3 0.082
C9–H22 99.2 107.9 6.189
C14–H23 107.7 107.7 0.019
C15–H24 108.2 108.2 -0.006

# C=CC(=C)c1ccccc1

Energy above the relaxed shape: 215 zJ

atom	x (pm)	y (pm)	z (pm)	Fx (nN)	Fy (nN)	Fz (nN)
C1	-166.4	-141.6	156.4	-0.760	2.653	-3.390
C2	-207.0	-97.8	33.9	-3.591	-2.491	-1.733
C3	-131.2	-27.5	-74.7	0.282	0.026	5.831
C4	-188.8	12.3	-186.3	1.259	0.312	-2.122
C5	4.9	14.4	-30.6	1.042	4.465	1.757
C6	33.0	143.7	40.9	-4.360	-7.137	-4.703
C7	163.0	169.8	67.3	-4.628	10.044	4.649
C8	258.7	86.9	42.6	10.230	-6.298	-3.402
C9	240.0	-34.8	-28.2	1.946	0.861	2.741
C10	111.6	-70.1	-55.2	-1.856	-0.952	-1.530
H11	-229.2	-186.4	228.6	-1.036	-0.844	0.399
H12	-74.4	-103.2	189.1	2.212	0.024	0.894
H13	-312.8	-125.9	-4.8	2.701	0.588	1.491
H14	-123.4	68.2	-254.1	-1.058	-0.182	-0.080
H15	-286.2	-21.5	-217.2	-0.297	0.257	0.031
H16	-57.3	199.9	56.5	0.537	1.149	0.581
H17	178.6	272.7	117.0	0.407	-2.872	-1.165
H18	367.9	109.2	60.1	-2.332	0.187	0.253
H19	325.5	-103.5	-42.0	-1.081	0.924	-0.215
H20	85.4	-161.8	-104.4	0.379	-0.712	-0.289

Bond to hydrogen, length, relaxed length, force on H away from its neighbour:
C1–H11 105.7 108.0 1.246
C1–H12 104.9 108.2 2.227
C2–H13 116.1 108.5 -3.100
C4–H14 109.5 108.1 -0.675
C4–H15 107.6 108.3 0.179
C6–H16 107.5 108.1 0.234
C7–H17 115.3 108.1 -3.009
C8–H18 112.8 108.1 -2.181
C9–H19 110.5 108.1 -1.383
C10–H20 107.3 108.1 0.648